**Computed reaction enthalpies from bond strengths (gas phase, 298.15 K, bond dissociation enthalpies in kcal/mol, from a machine-learned potential, ±0.6 kcal/mol)**

COC(=O)C1CC(=O)N(N(C)C)C1 + S -> CN(C)N1CC(S)CC1=O + COC=O; broken C-C in COC(=O)C1CC(=O)N(N(C)C)C1 90.7, S-H in S 90.9; formed C-S in CN(C)N1CC(S)CC1=O 72.1, C-H in COC=O 99.4; ΔH 181.6 - 171.5 = 10.1 kcal/mol

N#Cc1ccc(CC(=O)C(=O)CO)cc1 + [H][H] -> CO + N#Cc1ccc(CC(=O)C=O)cc1; broken C-C in N#Cc1ccc(CC(=O)C(=O)CO)cc1 81.5, H-H in [H][H] 104.1; formed C-H in CO 96.0, C-H in N#Cc1ccc(CC(=O)C=O)cc1 88.7; ΔH 185.6 - 184.7 = 0.9 kcal/mol